Bond dissociation enthalpy by substituent (calculated, gas phase, 298.15 K, machine-learned potential, ±2 kJ/mol)

substituent: molecule; product; bond dissociation enthalpy (kJ/mol)
methoxy: COc1ccc(C2CC2)s1; COc1c[c]c(C2CC2)s1 + [H]; 481
methylthio: CSc1ccc(C2CC2)s1; CSc1c[c]c(C2CC2)s1 + [H]; 481
tert-butyl: CC(C)(C)c1ccc(C2CC2)s1; CC(C)(C)c1c[c]c(C2CC2)s1 + [H]; 481
cyclopropyl: c1cc(C2CC2)sc1C1CC1; [c]1cc(C2CC2)sc1C1CC1 + [H]; 481
hydroxy: Oc1ccc(C2CC2)s1; Oc1c[c]c(C2CC2)s1 + [H]; 481
ethyl: CCc1ccc(C2CC2)s1; CCc1c[c]c(C2CC2)s1 + [H]; 481
acetoxy: CC(=O)Oc1ccc(C2CC2)s1; CC(=O)Oc1c[c]c(C2CC2)s1 + [H]; 482
bromo: Brc1ccc(C2CC2)s1; Brc1c[c]c(C2CC2)s1 + [H]; 482
isopropyl: CC(C)c1ccc(C2CC2)s1; CC(C)c1c[c]c(C2CC2)s1 + [H]; 482
acetyl: CC(=O)c1ccc(C2CC2)s1; CC(=O)c1c[c]c(C2CC2)s1 + [H]; 482
phenyl: c1ccc(-c2ccc(C3CC3)s2)cc1; [c]1cc(-c2ccccc2)sc1C1CC1 + [H]; 482
carbamoyl: NC(=O)c1ccc(C2CC2)s1; NC(=O)c1c[c]c(C2CC2)s1 + [H]; 482
vinyl: C=Cc1ccc(C2CC2)s1; C=Cc1c[c]c(C2CC2)s1 + [H]; 482
fluoro: Fc1ccc(C2CC2)s1; Fc1c[c]c(C2CC2)s1 + [H]; 483
H: 2-cyclopropylthiophene (c1csc(C2CC2)c1); [c]1ccsc1C1CC1 + [H]; 483
formyl: O=Cc1ccc(C2CC2)s1; O=Cc1c[c]c(C2CC2)s1 + [H]; 483
carboxy: O=C(O)c1ccc(C2CC2)s1; O=C(O)c1c[c]c(C2CC2)s1 + [H]; 483
methoxycarbonyl: COC(=O)c1ccc(C2CC2)s1; COC(=O)c1c[c]c(C2CC2)s1 + [H]; 484
cyano: N#Cc1ccc(C2CC2)s1; N#Cc1c[c]c(C2CC2)s1 + [H]; 485
trifluoromethyl: FC(F)(F)c1ccc(C2CC2)s1; FC(F)(F)c1c[c]c(C2CC2)s1 + [H]; 485

isopropyl: CCc1cc(C(C)C)on1; CCc1[c]c(C(C)C)on1 + [H]; 505
ethyl: CCc1cc(CC)on1; CCc1[c]c(CC)on1 + [H]; 505
allyl: C=CCc1cc(CC)no1; C=CCc1[c]c(CC)no1 + [H]; 505
2-hydroxyethyl: CCc1cc(CCO)on1; CCc1[c]c(CCO)on1 + [H]; 506
H: CCc1ccon1; CCc1[c]con1 + [H]; 506
propynyl: CC#Cc1cc(CC)no1; CC#Cc1[c]c(CC)no1 + [H]; 507
acetyl: CCc1cc(C(C)=O)on1; CCc1[c]c(C(C)=O)on1 + [H]; 510
chloro: CCc1cc(Cl)on1; CCc1[c]c(Cl)on1 + [H]; 510
cyano: CCc1cc(C#N)on1; CCc1[c]c(C#N)on1 + [H]; 510
carbamoyl: CCc1cc(C(N)=O)on1; CCc1[c]c(C(N)=O)on1 + [H]; 511
acetamido: CCc1cc(NC(C)=O)on1; CCc1[c]c(NC(C)=O)on1 + [H]; 512
methylsulfonyl: CCc1cc(S(C)(=O)=O)on1; CCc1[c]c(S(C)(=O)=O)on1 + [H]; 513
nitro: CCc1cc([N+](=O)[O-])on1; CCc1[c]c([N+](=O)[O-])on1 + [H]; 513

dimethylamino: CN(C)c1cccc(S)c1; CN(C)c1[c]ccc(S)c1 + [H]; 468
isopropyl: CC(C)c1cccc(S)c1; CC(C)c1[c]ccc(S)c1 + [H]; 472
aminomethyl: NCc1cccc(S)c1; NCc1[c]ccc(S)c1 + [H]; 473
4-methylphenyl: Cc1ccc(-c2cccc(S)c2)cc1; Cc1ccc(-c2[c]ccc(S)c2)cc1 + [H]; 474
ethyl: CCc1cccc(S)c1; CCc1[c]ccc(S)c1 + [H]; 474
methyl: Cc1cccc(S)c1; Cc1[c]ccc(S)c1 + [H]; 474
2-hydroxyethyl: OCCc1cccc(S)c1; OCCc1[c]ccc(S)c1 + [H]; 474
H: thiophenol (Sc1ccccc1); Sc1cc[c]cc1 + [H]; 474
mercapto: Sc1cccc(S)c1; Sc1[c]ccc(S)c1 + [H]; 475
acetamido: CC(=O)Nc1cccc(S)c1; CC(=O)Nc1[c]ccc(S)c1 + [H]; 476
amino: Nc1cccc(S)c1; Nc1[c]ccc(S)c1 + [H]; 477
formyl: O=Cc1cccc(S)c1; O=Cc1[c]ccc(S)c1 + [H]; 477
methoxycarbonyl: COC(=O)c1cccc(S)c1; COC(=O)c1[c]ccc(S)c1 + [H]; 479
trifluoromethyl: FC(F)(F)c1cccc(S)c1; FC(F)(F)c1[c]ccc(S)c1 + [H]; 481
chloro: Sc1cccc(Cl)c1; Sc1cc[c]c(Cl)c1 + [H]; 482
cyano: N#Cc1cccc(S)c1; N#Cc1[c]ccc(S)c1 + [H]; 482
fluoro: Fc1cccc(S)c1; Fc1[c]ccc(S)c1 + [H]; 485
nitro: O=[N+]([O-])c1cccc(S)c1; O=[N+]([O-])c1[c]ccc(S)c1 + [H]; 486